**Reaction thermochemistry, computed (isolated molecules, 298.15 K, ±0.03 eV)**

reaction,type,heat of reaction (eV),ΔG (eV),log10 K
CC(=O)OCC=NCC(=O)O + chlorine (ClCl) -> O=C(O)CN=CCOC(=O)CCl + hydrogen chloride (Cl),chlorination of a saturated carbon,-0.971,-0.927,15.7
CC(=O)OCC=NCC(C)(C)C + water (O) -> acetic acid (CC(=O)O) + CC(C)(C)CN=CCO,hydrolysis of the C(=O)-O bond,0.013,-0.048,0.8
CC(=O)OCC=NCC(C)C + water (O) -> acetic acid (CC(=O)O) + CC(C)CN=CCO,hydrolysis of the C(=O)-O bond,0.009,-0.048,0.8
CC(=O)OCC=NCC1CC1 + chlorine (ClCl) -> CC(=O)OC(Cl)C=NCC1CC1 + hydrogen chloride (Cl),chlorination of a saturated carbon,-1.274,-1.244,21.0